Reaction thermochemistry, calculated (gas phase, 298.15 K, from a machine-learned potential, ±0.03 eV):

{"reaction": "CC(=O)NC(O)C(=O)CP(C)C + water, O → CC(=O)NC(O)C(O)(O)CP(C)C", "delta_h_ev": -0.267}
{"reaction": "CC(=O)NC(O)C(=O)CP(C)C + hydroxylamine, NO → CC(=O)NC(O)C(CP(C)C)=NO + water, O", "delta_h_ev": -0.375}